## Computed geometry and vibrations (isolated molecules, Å, at the energy minimum)

### O=C[C@@H](/C=C\[C@H]1CO1)c1ccc([N+](=O)[O-])cc1, C12H11NO4

Harmonic vibrations (cm^-1): 15, 37, 50, 58, 68, 77, 137, 152, 167, 192, 253, 283, 311, 334, 367, 418, 421, 503, 528, 542, 628, 652, 668, 706, 728, 756, 775, 788, 817, 856, 868, 876, 891, 936, 948, 989, 997, 1002, 1026, 1036, 1062, 1100, 1118, 1123, 1134, 1165, 1179, 1201, 1208, 1253, 1260, 1282, 1306, 1340, 1347, 1386, 1406, 1420, 1448, 1458, 1525, 1532, 1585, 1645, 1654, 1717, 1777, 2936, 3100, 3113, 3128, 3153, 3179, 3182, 3202, 3215, 3233, 3234
Zero-point energy: 133.2 kcal/mol
Entropy at 298.15 K (vibrations below 60 cm^-1 counted as 60): 530.7 J/(mol K)
Rotational constants (GHz): 0.753, 0.275, 0.221

28
O=C[C@@H](/C=C\[C@H]1CO1)c1ccc([N+](=O)[O-])cc1
C -0.2313 2.2033 0.2790
C 2.9585 1.2349 -0.4886
H 1.2474 3.4069 1.0982
H 3.9989 1.2657 -0.7829
O 2.0260 1.3784 -1.5634
N -0.5869 -4.1325 1.3126
C -1.5272 -1.8624 1.3608
O -1.3436 -4.4187 2.2286
O 0.2134 -4.9025 0.8022
H 2.6195 3.3255 -1.0119
H -0.2252 1.2673 -1.6535
H -2.6697 0.9261 -1.8589
C -1.5740 -0.5707 0.8566
C -0.7936 1.2369 -0.7252
H -2.2596 0.1447 1.2922
H -0.9206 2.5115 1.0551
C -0.6434 -2.7628 0.7865
C -0.7489 -0.1880 -0.2037
H -2.1576 -2.1777 2.1770
C 0.1236 -1.1210 -0.7636
H 0.7663 -0.8211 -1.5791
C -2.2339 1.5642 -1.0697
H 2.6807 0.4946 0.2513
H 0.8526 -3.1539 -0.6875
C 1.0045 2.7066 0.3068
C 0.1841 -2.4176 -0.2699
O -2.8916 2.4209 -0.5344
C 2.1316 2.4414 -0.6146

### O=C[C@@H](/C=C\[C@@H]1CO1)c1cccs1, C10H10O2S

Harmonic vibrations (cm^-1): 23, 32, 55, 63, 102, 141, 178, 201, 268, 296, 327, 397, 477, 519, 583, 606, 609, 697, 710, 730, 759, 786, 843, 849, 852, 868, 917, 921, 954, 998, 1007, 1053, 1079, 1090, 1098, 1126, 1156, 1160, 1178, 1242, 1266, 1275, 1286, 1310, 1364, 1391, 1417, 1460, 1475, 1526, 1575, 1706, 1785, 2939, 2994, 3109, 3151, 3169, 3197, 3206, 3215, 3228, 3256
Zero-point energy: 110.4 kcal/mol
Entropy at 298.15 K (vibrations below 60 cm^-1 counted as 60): 473.7 J/(mol K)
Rotational constants (GHz): 0.801, 0.592, 0.401

23
O=C[C@@H](/C=C\[C@@H]1CO1)c1cccs1
S 1.0628 1.9952 -1.3109
C -0.1411 -0.3109 1.8275
H -0.3785 -2.3901 1.8761
H -2.0263 1.0237 -2.8633
H -0.4673 -3.4999 -0.5022
O 1.5048 -3.1706 0.2077
C -1.1931 1.2136 -2.2049
H 0.7451 -2.9283 -1.7629
C 0.0225 2.1862 1.9969
C 0.0661 -1.5452 1.3637
H 1.4886 -1.1023 -0.2475
C 0.4468 -2.9627 -0.7231
H 0.3593 3.1346 1.5425
C -0.0631 1.8727 -2.5949
C -1.1438 0.8029 -0.8442
H 0.1700 2.2853 -3.5616
C 0.8686 -1.8835 0.1759
C 0.0243 1.1551 -0.2262
H 1.5201 0.9175 1.2567
H -1.9267 0.2533 -0.3443
O -0.6143 2.1759 3.0175
H -0.7481 -0.1638 2.7102
C 0.4235 0.9414 1.2112

### O=C[C@@H](/C=C\[C@H]1CO1)c1cccs1, C10H10O2S

Harmonic vibrations (cm^-1): 18, 46, 61, 72, 112, 154, 175, 179, 288, 296, 350, 366, 483, 533, 599, 623, 636, 683, 711, 742, 756, 781, 793, 847, 862, 881, 911, 917, 948, 996, 1029, 1056, 1062, 1094, 1101, 1114, 1165, 1179, 1190, 1214, 1256, 1279, 1291, 1300, 1394, 1405, 1421, 1456, 1475, 1524, 1572, 1716, 1779, 2937, 3084, 3110, 3130, 3153, 3180, 3212, 3212, 3226, 3255
Zero-point energy: 110.6 kcal/mol
Entropy at 298.15 K (vibrations below 60 cm^-1 counted as 60): 469.9 J/(mol K)
Rotational constants (GHz): 0.880, 0.635, 0.443

23
O=C[C@@H](/C=C\[C@H]1CO1)c1cccs1
S -0.9019 2.2794 -0.6685
H 1.2165 -3.0460 -1.7092
H 0.1835 3.6040 -2.4023
H 0.4486 -1.3677 -1.7451
H -2.5078 -0.2141 0.9254
H 2.4567 2.3702 -1.9470
H -0.2578 -3.6825 0.1955
C -1.4256 -1.8510 0.2481
H 0.0354 1.7901 2.7520
O 1.0769 -2.0504 0.1615
C 0.1284 1.1429 0.1173
C 0.6683 -2.2712 -1.1898
O -1.8554 1.1251 2.9257
C 1.3978 1.2042 -0.3878
C -1.5190 -0.6317 0.7828
C 0.3674 2.8304 -1.6766
H 2.1906 0.5600 -0.0381
C -0.3829 0.2517 1.2177
C -0.7711 1.1226 2.4002
H -2.3471 -2.3607 -0.0099
C 1.5360 2.1728 -1.4203
C -0.2087 -2.6311 -0.0678
H 0.4712 -0.3470 1.5362

### O=C[C@@H](/C=C\CC(=O)O)C(=O)O, C7H8O5

Harmonic vibrations (cm^-1): 28, 50, 52, 78, 108, 136, 188, 235, 289, 304, 404, 412, 473, 510, 557, 593, 651, 708, 728, 761, 781, 832, 888, 901, 932, 970, 995, 1014, 1052, 1109, 1176, 1218, 1253, 1269, 1285, 1313, 1319, 1403, 1417, 1421, 1456, 1481, 1702, 1748, 1807, 1833, 3042, 3048, 3120, 3135, 3163, 3187, 3501, 3762
Zero-point energy: 94.1 kcal/mol
Entropy at 298.15 K (vibrations below 60 cm^-1 counted as 60): 459.5 J/(mol K)
Rotational constants (GHz): 1.657, 0.533, 0.463

20
O=C[C@@H](/C=C\CC(=O)O)C(=O)O
O 2.7893 1.8534 -1.5836
O 1.4707 1.7307 0.2195
H 0.5421 0.1599 -1.9918
C 1.8822 1.2443 -0.8025
H -0.1064 -1.9423 1.1190
H -0.2897 1.2974 1.9271
C -1.0665 0.5386 1.7744
C 0.0244 -1.1310 0.4129
C 1.1097 -1.1107 -0.3601
H -0.8397 0.6770 -0.3287
C -2.3789 -0.7583 -0.0457
H -2.8742 -0.8660 1.7722
H 1.8275 -1.9120 -0.2453
O -3.1973 -1.1963 0.9108
C 1.4280 -0.0691 -1.3932
O -2.6143 -0.9092 -1.2124
C -1.0741 -0.0948 0.4004
H 2.9914 2.6999 -1.1642
O -1.8125 0.2114 2.6746
H 2.1884 -0.4228 -2.0835

### O=C[C@@H](/C=C/CC(=O)O)[N+](=O)[O-], C6H7NO5

Harmonic vibrations (cm^-1): 22, 33, 44, 54, 79, 101, 155, 203, 243, 318, 342, 359, 451, 515, 527, 561, 638, 658, 722, 742, 827, 899, 928, 950, 997, 1003, 1064, 1117, 1137, 1166, 1214, 1256, 1269, 1300, 1326, 1362, 1381, 1405, 1426, 1458, 1617, 1724, 1790, 1823, 2983, 3045, 3110, 3152, 3175, 3181, 3770
Zero-point energy: 85.2 kcal/mol
Entropy at 298.15 K (vibrations below 60 cm^-1 counted as 60): 474.5 J/(mol K)
Rotational constants (GHz): 1.582, 0.398, 0.355

19
O=C[C@@H](/C=C/CC(=O)O)[N+](=O)[O-]
C -2.6667 0.9993 0.9343
H -2.1823 -1.0047 1.3317
C -1.6335 -0.0756 1.1562
C 2.3140 -1.6996 -0.9087
C -0.7178 -0.2225 -0.0128
O 1.9482 -2.7464 -1.3687
C 0.6090 -0.2067 0.0934
H -1.1816 -0.3478 -0.9833
H 0.9378 -0.4735 -2.0202
O 2.4553 1.3523 -2.2605
O -2.8624 1.5797 -0.0987
O 3.1870 0.9272 -0.2581
H 3.2295 -1.5963 -0.3054
H 1.1025 -0.0640 1.0470
H -4.0249 1.9090 1.8351
H -1.0877 0.1409 2.0734
O -3.3783 1.2261 2.0544
C 1.4959 -0.4225 -1.0913
N 2.4563 0.7250 -1.2177

### O=C[C@@H](/C=C/CC(=O)O)c1ccc(F)cc1, C12H11FO3

Harmonic vibrations (cm^-1): 26, 32, 34, 43, 57, 87, 117, 156, 201, 214, 282, 311, 312, 370, 419, 422, 437, 504, 521, 540, 610, 626, 640, 653, 705, 735, 742, 828, 833, 840, 852, 897, 937, 949, 960, 981, 998, 1025, 1035, 1081, 1114, 1125, 1157, 1179, 1207, 1214, 1268, 1269, 1300, 1304, 1322, 1338, 1340, 1355, 1415, 1417, 1450, 1459, 1552, 1643, 1658, 1732, 1777, 1819, 2932, 2994, 3044, 3101, 3160, 3177, 3181, 3184, 3217, 3218, 3773
Zero-point energy: 129.2 kcal/mol
Entropy at 298.15 K (vibrations below 60 cm^-1 counted as 60): 525.6 J/(mol K)
Rotational constants (GHz): 0.657, 0.298, 0.235

27
O=C[C@@H](/C=C/CC(=O)O)c1ccc(F)cc1
H 1.8241 1.9531 2.4748
H -3.0650 -0.9574 0.3358
C 2.3884 2.6344 0.5496
O 2.5172 2.2089 -0.5669
O 3.1988 3.5800 1.0690
C 0.2710 -2.5295 1.3096
H -3.8945 -0.7525 -2.0046
C 0.3549 -0.0597 1.6567
H -0.0186 1.2726 0.0806
C -0.4806 -1.2142 1.1805
H 0.8895 -0.2276 2.5848
H 0.7334 3.1117 1.7495
H -0.3067 -3.4156 0.9910
C -1.9275 -0.8628 -2.8268
H 0.1128 -0.9824 -3.4522
C 1.3309 2.2207 1.5404
C -2.3642 -0.9694 -0.4885
C -0.1091 -1.0986 -1.3062
C 0.4832 1.1044 1.0253
C -0.5654 -0.9840 -2.6122
H -1.3487 -1.3258 1.8434
H 0.9542 -1.1735 -1.1184
F -2.3761 -0.7478 -4.0868
H 3.8399 3.7956 0.3803
O 1.4009 -2.6379 1.7138
C -1.0016 -1.0900 -0.2316
C -2.8410 -0.8529 -1.7909